Calculated isomers of C6H8F2O (gas phase, 298.15 K, from a machine-learned potential, ±1.7 kJ/mol):

isomer                    enthalpy above the lowest of these (kJ/mol)
OC/C=C/C=C/C(F)F          109.3
O=C1CC[C@@H](F)C[C@@H]1F  0.0
CC(=O)/C=C/CC(F)F         34.5